Conformers, calculated (gas phase, atoms numbered as in the SMILES, hydrogens last, ±0.4 kJ/mol)

Cc1ccc(Br)c2[nH]c(N(C)[C@@]3(S)CC[C@H](Cl)C[C@@H]3N)nc12:

conformer,shape,relative energy (kJ/mol)
1,N8-C9-N10-C11 -172°; C9-N10-C12-S13 -68°; N10-C12-S13-H32 -79°; C18-C19-N20-H41 55°; N10 on C12 equatorial; S13 on C12 axial; Cl17 on C16 equatorial; N20 on C19 equatorial,0.0
2,N8-C9-N10-C11 73°; C9-N10-C12-S13 166°; N10-C12-S13-H32 -79°; C18-C19-N20-H41 51°; N10 on C12 equatorial; S13 on C12 axial; Cl17 on C16 equatorial; N20 on C19 equatorial,5.4
3,N8-C9-N10-C11 66°; C9-N10-C12-S13 167°; N10-C12-S13-H32 100°; C18-C19-N20-H41 -174°; N10 on C12 equatorial; S13 on C12 axial; Cl17 on C16 equatorial; N20 on C19 equatorial,11.3
4,N8-C9-N10-C11 -53°; C9-N10-C12-S13 -55°; N10-C12-S13-H32 79°; C18-C19-N20-H41 66°; N10 on C12 equatorial; S13 on C12 axial; Cl17 on C16 equatorial; N20 on C19 equatorial,15.9

Cc1ccc(Br)c2nn([C@@H](C/C=N/c3ccsn3)OC3CC3)cc12:

conformer,shape,relative energy (kJ/mol)
1,N8-N9-C10-C11 107°; N9-C10-C11-C12 62°; C10-C11-C12-N13 -118°; C12-N13-C14-C15 145°; N9-C10-O19-C20 67°,0.0
2,N8-N9-C10-C11 95°; N9-C10-C11-C12 -178°; C10-C11-C12-N13 99°; C12-N13-C14-C15 -145°; N9-C10-O19-C20 80°,4.2
3,N8-N9-C10-C11 128°; N9-C10-C11-C12 -54°; C10-C11-C12-N13 118°; C12-N13-C14-C15 151°; N9-C10-O19-C20 71°,5.0
4,N8-N9-C10-C11 -27°; N9-C10-C11-C12 -68°; C10-C11-C12-N13 -10°; C12-N13-C14-C15 -148°; N9-C10-O19-C20 -66°,6.4
5,N8-N9-C10-C11 131°; N9-C10-C11-C12 -177°; C10-C11-C12-N13 109°; C12-N13-C14-C15 149°; N9-C10-O19-C20 71°,7.4

Cc1ccc(Br)c2nn([C@@H](C/C=N\c3ccsn3)OC3CC3)cc12:

conformer,shape,relative energy (kJ/mol)
1,N8-N9-C10-C11 106°; N9-C10-C11-C12 -73°; C10-C11-C12-N13 92°; C12-N13-C14-C15 -134°; N9-C10-O19-C20 68°,0.0
2,N8-N9-C10-C11 97°; N9-C10-C11-C12 175°; C10-C11-C12-N13 96°; C12-N13-C14-C15 133°; N9-C10-O19-C20 74°,8.1
3,N8-N9-C10-C11 102°; N9-C10-C11-C12 177°; C10-C11-C12-N13 97°; C12-N13-C14-C15 134°; N9-C10-O19-C20 72°,8.2
4,N8-N9-C10-C11 89°; N9-C10-C11-C12 179°; C10-C11-C12-N13 96°; C12-N13-C14-C15 129°; N9-C10-O19-C20 76°,8.2
5,N8-N9-C10-C11 66°; N9-C10-C11-C12 71°; C10-C11-C12-N13 118°; C12-N13-C14-C15 129°; N9-C10-O19-C20 101°,18.3

Cc1ccc(Br)cc1[C@@](C)(C/C=C/c1ccccc1)NN:

conformer,shape,relative energy (kJ/mol)
1,C7-C8-C9-C10 -20°; C8-C9-C11-C12 -64°; C9-C11-C12-C13 90°; C12-C13-C14-C15 161°; C8-C9-N20-N21 49°,0.0
2,C7-C8-C9-C10 100°; C8-C9-C11-C12 53°; C9-C11-C12-C13 113°; C12-C13-C14-C15 176°; C8-C9-N20-N21 -179°,4.2
3,C7-C8-C9-C10 -102°; C8-C9-C11-C12 167°; C9-C11-C12-C13 109°; C12-C13-C14-C15 14°; C8-C9-N20-N21 -67°,5.2
4,C7-C8-C9-C10 102°; C8-C9-C11-C12 45°; C9-C11-C12-C13 134°; C12-C13-C14-C15 -168°; C8-C9-N20-N21 -59°,7.8
5,C7-C8-C9-C10 -14°; C8-C9-C11-C12 -177°; C9-C11-C12-C13 125°; C12-C13-C14-C15 -6°; C8-C9-N20-N21 55°,10.0

Cc1ccc(Br)cc1P(C)C:

conformer,shape,relative energy (kJ/mol)
1,C7-C8-P9-C10 51°,0.0
2,C7-C8-P9-C10 113°,10.9

Cc1ccc(C#C[C@@H]2CC[C@@H](C(N)=O)C[C@@H]2B(O)O)c(/C=N\O)c1:

conformer,shape,relative energy (kJ/mol)
1,C10-C11-C12-N13 -152°; C11-C12-N13-H36 -9°; C15-C16-B17-O18 -161°; C16-B17-O18-H41 2°; C16-B17-O19-H42 176°; C7 on C8 equatorial; C12 on C11 equatorial; B17 on C16 axial,0.0
2,C10-C11-C12-N13 130°; C11-C12-N13-H36 8°; C15-C16-B17-O18 -158°; C16-B17-O18-H41 0°; C16-B17-O19-H42 176°; C7 on C8 equatorial; C12 on C11 equatorial; B17 on C16 axial; hydrogen bond O18-H···O23 2.21 Å,5.4
3,C10-C11-C12-N13 66°; C11-C12-N13-H36 -174°; C15-C16-B17-O18 122°; C16-B17-O18-H41 4°; C16-B17-O19-H42 179°; C7 on C8 equatorial; C12 on C11 equatorial; B17 on C16 axial,21.7